## Bonds broken and formed (calculated, isolated molecules, 298.15 K, bond dissociation enthalpies in kcal/mol, from a machine-learned potential, ±0.5 kcal/mol)

NC(CS)CC1CC1 + CCl -> CCC(N)CS + ClC1CC1; broken C-C in NC(CS)CC1CC1 99.1, C-Cl in CCl 83.6; formed C-C in CCC(N)CS 89.6, C-Cl in ClC1CC1 91.7; ΔH 182.7 - 181.3 = 1.4 kcal/mol

NC(CS)CC=O + [H][H] -> NCCC=O + CS; broken C-C in NC(CS)CC=O 77.5, H-H in [H][H] 104.1; formed C-H in NCCC=O 92.0, C-H in CS 94.8; ΔH 181.6 - 186.8 = -5.2 kcal/mol